Computed conformers (gas phase, atoms numbered as in the SMILES, hydrogens last, machine-learned potential, ±0.004 eV)

**CS(=O)(=O)c1cnc2c(ccc3ccccc32)n1**

conformer: shape; relative energy (eV)
1: C1-S2-C5-C6 135°; 0.000
2: C1-S2-C5-C6 0°; 0.221

**NN[C@]1(C=O)C[C@H]2c3[nH]ncc3[C@H](C(=O)c3ccccc3)[C@H]21**

conformer: shape | relative energy (eV)
1: H23-N1-N2-C3 155°; N1-N2-C3-C4 60°; N2-C3-C4-O5 19°; C12-C13-C14-O15 -103°; C13-C14-C16-C17 -173° | 0.000
2: H23-N1-N2-C3 34°; N1-N2-C3-C4 -61°; N2-C3-C4-O5 76°; C12-C13-C14-O15 -105°; C13-C14-C16-C17 11°; hydrogen bond N1-H···O5 2.17 Å | 0.074
3: H23-N1-N2-C3 -41°; N1-N2-C3-C4 58°; N2-C3-C4-O5 13°; C12-C13-C14-O15 -103°; C13-C14-C16-C17 8° | 0.082
4: H23-N1-N2-C3 158°; N1-N2-C3-C4 -69°; N2-C3-C4-O5 -176°; C12-C13-C14-O15 -109°; C13-C14-C16-C17 10° | 0.105
5: H23-N1-N2-C3 -40°; N1-N2-C3-C4 59°; N2-C3-C4-O5 14°; C12-C13-C14-O15 -7°; C13-C14-C16-C17 -9° | 0.139